## Conformers of COc1ccc([C@@H](O)/C=C/F)cc1, computed (isolated molecules, atoms numbered as in the SMILES, hydrogens last, from a machine-learned potential, ±0.4 kJ/mol)

conformer: shape, ΔE (kJ/mol)
1: C1-O2-C3-C4 179°; C5-C6-C7-O8 -65°; C6-C7-O8-H20 -44°; C6-C7-C9-C10 -120°, 0.0
2: C1-O2-C3-C4 -180°; C5-C6-C7-O8 -59°; C6-C7-O8-H20 -46°; C6-C7-C9-C10 -121°, 0.0
3: C1-O2-C3-C4 -179°; C5-C6-C7-O8 123°; C6-C7-O8-H20 -46°; C6-C7-C9-C10 -121°, 0.7
4: C1-O2-C3-C4 0°; C5-C6-C7-O8 -45°; C6-C7-O8-H20 -55°; C6-C7-C9-C10 8°, 1.7
5: C1-O2-C3-C4 0°; C5-C6-C7-O8 167°; C6-C7-O8-H20 172°; C6-C7-C9-C10 123°, 2.0